## Proton affinities (computed, isolated molecules, 298.15 K, ±0.02 eV)

### FC(F)C1CCCNC1

| ion formed | atom | proton affinity (eV) |
| --- | --- | --- |
| FC(F)C1CCC[NH2+]C1 | N | 9.788 |

### CN1CCCCC1Cl

| ion formed | atom | proton affinity (eV) |
| --- | --- | --- |
| C[NH+]1CCCCC1Cl | N | 9.516 |

### CCOC1CCCCCC(S(=O)(=O)Nc2nnsn2)C1

| ion formed | atom | proton affinity (eV) |
| --- | --- | --- |
| CCOC1CCCCCC(S(=O)(=O)Nc2nns[nH+]2)C1 | N | 9.235 |
| CC[OH+]C1CCCCCC(S(=O)(=O)Nc2nnsn2)C1 | O | 9.234 |
| CCOC1CCCCCC(S(=O)(=O)Nc2nsn[nH+]2)C1 | N | 9.088 |
| CCOC1CCCCCC(S(=O)(=[OH+])Nc2nnsn2)C1 | O | 9.013 |
| CCOC1CCCCCC(S(=O)(=O)Nc2n[nH+]sn2)C1 | N | 8.658 |